# Torsional profiles, calculated (gas phase, the rest relaxed at each angle, atoms numbered as in the SMILES, hydrogens last, machine-learned potential, ±0.4 kJ/mol)

## C=C[C@@H]1CCO1

C1-C2-C3-C4 angle (degrees): energy (kJ/mol)
0: 7.5
30: 12.7
60: 9.0
90: 1.1
120: 1.9
150: 11.9
180: 11.6
210: 2.9
240: 0.8
270: 6.6
300: 9.2
330: 4.5

## C[Si](C)(C)c1cccc(CCl)c1

C8-C9-C10-Cl11 angle (degrees): energy (kJ/mol)
0: 5.2
30: 3.7
60: 1.1
90: 0.0
120: 1.1
150: 3.3
180: 4.6
210: 3.3
240: 1.1
270: 0.0
300: 1.1
330: 3.7